Geometry (calculated, gas phase, Å, at the energy minimum)

31
C12H13NO5
H -0.5143 3.9807 3.8295
O 2.1702 -3.0850 -0.7909
O -0.7022 1.7339 2.6057
C -2.9788 1.5888 -0.4063
O 2.9629 -1.0531 -0.2494
C 3.1996 -2.8762 1.3037
H -3.7992 2.2351 -0.1333
C -0.6320 1.0388 -0.2294
C -2.0858 -0.3171 -1.6104
H 2.5318 -1.8916 -2.4459
C -1.0417 2.7912 2.1560
H 1.1824 -0.5208 -0.9413
C 1.7858 -2.5999 -2.0884
C -0.8214 -0.0481 -1.0850
O -1.5543 2.9595 0.9039
C 2.7875 -2.2177 0.0257
H -4.1274 0.3039 -1.6721
H 1.7432 -3.4751 -2.7251
H -0.4331 4.8291 2.2621
C 0.3939 -1.9739 -2.0867
H 2.3065 -3.1716 1.8513
H 0.3431 1.2449 0.1886
C -0.9861 4.1107 2.8627
N 0.3152 -0.8248 -1.3626
H 3.7725 -3.7753 1.0920
H -2.2238 -1.1543 -2.2721
H 3.7817 -2.1802 1.8959
C -3.1485 0.5096 -1.2635
O -0.5183 -2.4895 -2.7035
C -1.7129 1.8341 0.1001
H -1.9966 4.4941 2.9888

Structure: CC(=O)OCC(=O)Nc1cccc(OC(C)=O)c1

26
C11H10N2O3
H -1.4784 0.3649 -2.6921
H -2.6308 3.9565 1.2474
N -2.9385 4.3094 -1.8844
H 0.6731 -3.1005 -1.3563
H -0.5923 -1.8921 -3.1254
H -1.1193 4.6489 0.6862
C 0.2722 -2.1150 -1.1785
N -1.2603 1.7383 -0.5095
H -1.7397 2.1143 -1.3119
C -1.8755 3.8978 0.4659
C -0.0203 -0.2216 0.3179
C 2.3991 -2.5277 0.9034
C -0.9299 -0.1598 -1.9207
C -1.1990 2.5268 0.5923
C -2.4833 4.1729 -0.8301
O 1.1008 -2.1486 1.0889
O 3.0135 -2.3310 -0.1055
C 2.9163 -3.1929 2.1414
H 2.2265 -3.9683 2.4649
C -0.4319 -1.4310 -2.1619
H 2.9838 -2.4555 2.9391
H 0.1454 0.2278 1.2819
H 3.8964 -3.6101 1.9418
C 0.4636 -1.4907 0.0423
O -0.6658 2.2412 1.6436
C -0.7257 0.4460 -0.6807

Structure: CC(=O)Oc1cccc(NC(=O)CC#N)c1

28
C11H10F3NO3
C -1.4151 -0.3262 -1.2392
C 3.3426 -0.4693 3.2529
C 1.4670 0.6596 1.9265
H -4.7101 1.8088 -0.9466
F 3.9314 -1.1193 2.2273
O -2.7413 0.0831 -1.1463
C -3.2381 0.8647 -2.1483
H -0.9588 0.6610 0.6066
H -5.0729 1.7777 -2.6890
C -0.9869 -1.1205 -2.2890
H 2.3825 1.3552 3.6977
C -4.6648 1.2153 -1.8575
F 4.2940 -0.2401 4.1589
C -0.5848 0.0465 -0.1937
H -1.6629 -1.3828 -3.0875
O 0.4244 1.2014 2.2295
H 0.6972 -2.1724 -3.0927
C 0.7349 -0.4006 -0.2063
F 2.4613 -1.3105 3.7922
H -5.2411 0.3086 -1.6899
H 2.2173 -1.5447 -1.2610
H 3.4622 1.4063 2.2967
C 2.7012 0.8188 2.8094
O -2.6020 1.2127 -3.1015
H 2.5734 -0.4978 0.6901
C 1.1913 -1.2000 -1.2553
N 1.6646 -0.0818 0.8013
C 0.3334 -1.5537 -2.2853

Structure: CC(=O)Oc1cccc(NC(=O)CC(F)(F)F)c1

26
C10H11NO3S
H 2.1321 -4.9360 1.7437
O -2.7884 0.4203 0.3563
C 1.7648 -2.9983 0.9658
C -3.4066 2.6926 0.1261
O 2.5298 -2.3999 1.6669
C 2.3383 -0.4626 -0.5380
H 1.5774 -4.9121 0.0471
H -3.0924 3.7671 -1.9641
H 0.4314 -4.6029 1.3410
H 3.2945 1.3890 -1.0324
C -0.0463 -0.3157 -0.0836
C 1.2071 1.6651 -0.6679
C 1.1283 -1.0427 -0.1962
H -4.3553 2.3074 -0.2347
N -1.1335 1.8837 -0.2432
C -0.0016 1.0562 -0.3258
H 3.2327 -1.0613 -0.6063
C -2.4066 1.5415 0.0791
H -0.9685 -0.8037 0.1814
H 1.2371 2.7316 -0.8500
H -3.5427 2.9608 1.1736
C 1.4654 -4.4645 1.0312
H -0.9956 2.8578 -0.4678
C 2.3636 0.9074 -0.7707
S -2.9810 4.2370 -0.7164
O 1.0160 -2.4180 -0.0152

Structure: CC(=O)Oc1cccc(NC(=O)CS)c1

27
C11H10F3NO2
F -1.6320 0.0716 5.3949
C 2.8045 0.0106 -1.9552
C -0.9299 -0.5042 -2.4066
C -2.1112 0.4290 1.7363
H -1.7600 1.7710 3.3983
H 1.5970 0.4401 0.3374
C -1.3910 -0.1799 4.1075
C 1.3325 -0.0896 -1.7071
H -0.0923 0.5347 1.8377
C -0.4859 0.1036 -0.1250
H 2.8658 0.3958 -4.0672
C 3.3210 -0.2774 -3.3411
H -1.6384 -0.7715 -3.1775
H -2.4498 -0.2948 -0.8971
O 3.5606 0.3170 -1.0554
H 4.3979 -0.1482 -3.3454
C -2.1539 0.7707 3.2224
F -0.0592 -0.0699 3.9312
C 0.8714 0.1755 -0.4217
N -0.8583 0.3860 1.2026
O -3.1386 0.2491 1.1162
C 0.4241 -0.4325 -2.7082
H -3.1970 0.7434 3.5215
F -1.7129 -1.4516 3.8739
C -1.3995 -0.2395 -1.1254
H 0.7632 -0.6424 -3.7117
H 3.0720 -1.2967 -3.6355

Structure: CC(=O)c1cccc(NC(=O)CC(F)(F)F)c1

31
C13H15NO2
H -0.0674 -3.0167 1.8272
H 2.2804 2.8366 -2.3069
C 1.5015 2.1601 -1.9851
H -2.8732 1.1167 -5.0089
C -1.9457 1.4405 -4.5484
C -1.8211 0.7844 -3.1972
C -0.4842 0.4290 -1.1473
C -0.3899 -2.6064 3.9830
O -2.6858 0.0382 -2.7828
C 0.6254 0.6463 -0.3348
H -1.7345 -2.3968 2.2251
H 0.3217 2.4499 -3.7502
H -1.2186 -2.6118 4.6732
H -0.1268 -0.6400 1.0750
H 1.8018 -0.4659 3.8908
H 0.4417 -3.2357 4.2628
C 1.6400 -0.0432 1.8403
H 1.9514 -1.8676 2.8557
H -1.9445 2.5256 -4.4479
C 1.6306 1.5224 -0.7567
H -0.7288 -0.4923 3.4930
C 0.3973 1.9428 -2.7997
H 2.4888 1.6895 -0.1286
O 2.6663 0.6056 1.7692
H -1.1032 1.1678 -5.1836
C -0.0730 -1.3250 3.2732
C -0.6046 1.0694 -2.3763
H -1.2750 -0.2442 -0.8411
C -0.6983 -2.4751 2.5180
C 1.3654 -0.9597 3.0236
N 0.6621 -0.0441 0.8855

Structure: CC(=O)c1cccc(NC(=O)CC2CC2)c1